One bond to hydrogen stretched or pressed: calculated positions (Å) and forces (kcal/mol/Å, ±0.2); atoms in the order of the SMILES, hydrogens last

molecule	bond	relaxed length (Å)	length (Å)	force on H, away from its neighbour (kcal/mol/Å)	energy above the relaxed shape (kcal/mol)
COC(=O)/C=C\C=N/Oc1ccccc1	C1–H17	1.087	0.955	150.6	8.7

## COC(=O)/C=C\C=N/Oc1ccccc1

26
positions, forces
C 2.569 -5.510 0.556 108.0 40.3 -86.7
O 2.084 -4.551 -0.391 -0.6 3.0 -2.0
C 1.589 -3.430 0.161 0.4 -1.2 -1.5
O 1.554 -3.239 1.352 0.1 -0.2 1.1
C 1.119 -2.514 -0.902 0.5 -0.6 -0.2
C 0.566 -1.306 -0.700 0.0 0.2 -0.6
C 0.331 -0.691 0.596 0.1 -0.5 0.6
N -0.190 0.468 0.797 -0.1 0.6 0.2
O -0.516 1.101 -0.398 0.0 -0.2 -0.5
C -1.084 2.344 -0.208 0.1 -0.4 0.8
C -1.307 2.920 1.036 0.0 0.5 0.3
C -1.890 4.183 1.088 0.2 -0.5 -0.1
C -2.244 4.859 -0.073 -0.5 1.2 0.1
C -2.011 4.263 -1.308 0.5 -1.2 0.0
C -1.430 3.004 -1.381 -0.5 0.9 -0.4
H 3.375 -5.081 1.146 1.8 0.2 -1.8
H 1.864 -5.783 1.140 -111.7 -42.6 91.6
H 2.925 -6.345 -0.035 2.0 0.6 -0.8
H 1.247 -2.878 -1.911 -0.2 0.2 0.4
H 0.266 -0.735 -1.566 0.0 0.0 0.2
H 0.602 -1.217 1.499 -0.1 0.2 -0.3
H -1.031 2.394 1.934 -0.1 -0.1 -0.1
H -2.068 4.638 2.053 0.0 0.0 0.0
H -2.697 5.839 -0.017 0.3 -0.7 0.0
H -2.282 4.776 -2.220 -0.1 0.2 -0.3
H -1.243 2.525 -2.331 0.0 0.0 0.0